**Computed reaction enthalpies from bond strengths (isolated molecules, 298.15 K, bond dissociation enthalpies in kJ/mol, ±2 kJ/mol)**

C#CC(Br)CC + N (ammonia) -> CN (methylamine) + C#CC(C)Br; broken C-C in C#CC(Br)CC 371.4, N-H in N (ammonia) 448.6; formed C-N in CN (methylamine) 352.4, C-H in C#CC(C)Br 419.7; ΔH 820.0 - 772.1 = 47.9 kJ/mol

C#CCC(Br)CCC(=C)C + CCl (chloromethane) -> C=C(C)CCC(Br)CC + C#CCl (chloroacetylene); broken C-C in C#CCC(Br)CCC(=C)C 515.3, C-Cl in CCl (chloromethane) 349.7; formed C-C in C=C(C)CCC(Br)CC 365.2, C-Cl in C#CCl (chloroacetylene) 458.6; ΔH 865.0 - 823.8 = 41.2 kJ/mol

C#CCCCC(Br)C(C)C + Cl (hydrogen chloride) -> C#CCCCCl + CC(C)CBr; broken C-C in C#CCCCC(Br)C(C)C 373.9, Cl-H in Cl (hydrogen chloride) 431.1; formed C-Cl in C#CCCCCl 357.7, C-H in CC(C)CBr 414.9; ΔH 805.0 - 772.6 = 32.4 kJ/mol

C#CCCCC(Br)CC(C)=O + BrBr (bromine) -> C#CCCCBr + CC(=O)CC(Br)Br; broken C-C in C#CCCCC(Br)CC(C)=O 377.5, Br-Br in BrBr (bromine) 192.5; formed C-Br in C#CCCCBr 300.4, C-Br in CC(=O)CC(Br)Br 274.4; ΔH 570.0 - 574.8 = -4.8 kJ/mol

C#CCCCCBr + [H][H] (hydrogen) -> CBr (bromomethane) + C#CCCC; broken C-C in C#CCCCCBr 378.3, H-H in [H][H] (hydrogen) 435.4; formed C-H in CBr (bromomethane) 420.9, C-H in C#CCCC 425.1; ΔH 813.7 - 846.0 = -32.3 kJ/mol

C=C(C)C(Br)CC + C (methane) -> C=C(C)C (isobutene) + CCCBr; broken C-C in C=C(C)C(Br)CC 410.4, C-H in C (methane) 438.0; formed C-C in C=C(C)C (isobutene) 415.3, C-H in CCCBr 413.8; ΔH 848.4 - 829.1 = 19.3 kJ/mol

C=C(C)CCC(Br)Cc1ccccc1 + OO (hydrogen peroxide) -> OCc1ccccc1 (benzyl alcohol) + C=C(C)CCC(O)Br; broken C-C in C=C(C)CCC(Br)Cc1ccccc1 330.1, O-O in OO (hydrogen peroxide) 209.5; formed C-O in OCc1ccccc1 (benzyl alcohol) 340.2, C-O in C=C(C)CCC(O)Br 409.1; ΔH 539.6 - 749.3 = -209.7 kJ/mol

C=C(C)CCC(Br)NC(C)=O + CCl (chloromethane) -> CC(=O)NC(C)Br + C=C(C)CCCl; broken C-C in C=C(C)CCC(Br)NC(C)=O 367.5, C-Cl in CCl (chloromethane) 349.7; formed C-C in CC(=O)NC(C)Br 366.8, C-Cl in C=C(C)CCCl 354.3; ΔH 717.2 - 721.1 = -3.9 kJ/mol

C=C(C)CCC(Br)c1ccccc1 + ClCl (chlorine) -> C=C(C)CCC(Br)c1cccc(Cl)c1 + Cl (hydrogen chloride); broken C-H in C=C(C)CCC(Br)c1ccccc1 471.8, Cl-Cl in ClCl (chlorine) 242.0; formed C-Cl in C=C(C)CCC(Br)c1cccc(Cl)c1 405.9, H-Cl in Cl (hydrogen chloride) 431.1; ΔH 713.8 - 837.0 = -123.2 kJ/mol